**Isomers of C9H12N2O4, computed (isolated molecules, 298.15 K, ±0.7 kcal/mol)**

isomer	relative enthalpy (kcal/mol)
Nc1ccc(COCOC[N+](=O)[O-])cc1	84.7
NCCC(O)(O)c1ccc([N+](=O)[O-])cc1	61.6
Nc1ccc(C[C@@H](O)[C@H](O)[N+](=O)[O-])cc1	64.1
C#C[C@@H](COC(C)=O)C(=O)NCC(N)=O	18.8
CO[C@@](O)(C[N+](=O)[O-])c1ccc(N)cc1	69.8
COC[C@@](N)(O)c1ccc([N+](=O)[O-])cc1	76.4
N[C@@H](C(=O)NCCC(=O)O)c1ccco1	0.0
CC(=O)OCNC(=O)[C@@H](N)c1ccco1	6.7